## Computed conformers (gas phase, atoms numbered as in the SMILES, hydrogens last, from a machine-learned potential, ±0.004 eV)

### O=C(NC1CCCCC1)c1ccn[nH]1

conformer: shape, relative energy (eV)
1: O1-C2-N3-C4 5°; C2-N3-C4-C5 79°; O1-C2-C10-C11 180°; N3 on C4 equatorial, 0.000
2: O1-C2-N3-C4 0°; C2-N3-C4-C5 63°; O1-C2-C10-C11 180°; N3 on C4 equatorial, 0.074
3: O1-C2-N3-C4 177°; C2-N3-C4-C5 158°; O1-C2-C10-C11 -176°; N3 on C4 equatorial, 0.148
4: O1-C2-N3-C4 6°; C2-N3-C4-C5 -157°; O1-C2-C10-C11 -26°; N3 on C4 equatorial, 0.187
5: O1-C2-N3-C4 -4°; C2-N3-C4-C5 80°; O1-C2-C10-C11 26°; N3 on C4 equatorial, 0.198

### C=CCOC/C=C/B(O)O

1: C1-C2-C3-O4 124°; C2-C3-O4-C5 -70°; C3-O4-C5-C6 -177°; O4-C5-C6-C7 0°; C6-C7-B8-O9 1°, 0.000
2: C1-C2-C3-O4 125°; C2-C3-O4-C5 176°; C3-O4-C5-C6 178°; O4-C5-C6-C7 -1°; C6-C7-B8-O9 0°, 0.011
3: C1-C2-C3-O4 -128°; C2-C3-O4-C5 -178°; C3-O4-C5-C6 -178°; O4-C5-C6-C7 -134°; C6-C7-B8-O9 170°, 0.057
4: C1-C2-C3-O4 125°; C2-C3-O4-C5 -68°; C3-O4-C5-C6 -173°; O4-C5-C6-C7 -130°; C6-C7-B8-O9 2°, 0.154
5: C1-C2-C3-O4 -126°; C2-C3-O4-C5 179°; C3-O4-C5-C6 70°; O4-C5-C6-C7 -129°; C6-C7-B8-O9 167°, 0.154